## Calculated bond dissociation enthalpies of O=CCNc1ncccc1NNC(=O)Oc1nn[nH]n1 (isolated molecules, 298.15 K, some bonds left out, machine-learned potential, ±0.03 eV)

bond	radicals formed	bond dissociation enthalpy (eV)
C-C	formyl radical, [CH]=O + [CH2]Nc1ncccc1NNC(=O)Oc1nn[nH]n1	3.376
C-N	[CH2]C=O + [NH]c1ncccc1NNC(=O)Oc1nn[nH]n1	2.871
C-N	[NH]CC=O + O=C(NNc1[c]nccc1)Oc1nn[nH]n1	4.481
C-N	O=CCNc1[c]cccn1 + [NH]NC(=O)Oc1nn[nH]n1	3.679
N-N	[NH]c1cccnc1NCC=O + [NH]C(=O)Oc1nn[nH]n1	2.491
C-O	O=[C]NNc1cccnc1NCC=O + [O]c1nn[nH]n1	3.383
C-H	O=[C]CNc1ncccc1NNC(=O)Oc1nn[nH]n1 + hydrogen atom, [H]	3.931
C-H	O=C[CH]Nc1ncccc1NNC(=O)Oc1nn[nH]n1 + hydrogen atom, [H]	3.498
N-H	O=CC[N]c1ncccc1NNC(=O)Oc1nn[nH]n1 + hydrogen atom, [H]	3.787
C-H	O=CCNc1n[c]ccc1NNC(=O)Oc1nn[nH]n1 + hydrogen atom, [H]	4.741
C-H	O=CCNc1nc[c]cc1NNC(=O)Oc1nn[nH]n1 + hydrogen atom, [H]	4.968
C-H	O=CCNc1ncc[c]c1NNC(=O)Oc1nn[nH]n1 + hydrogen atom, [H]	4.946
N-H	O=CCNc1ncccc1[N]NC(=O)Oc1nn[nH]n1 + hydrogen atom, [H]	3.281
N-H	O=CCNc1ncccc1N[N]C(=O)Oc1nn[nH]n1 + hydrogen atom, [H]	3.445
N-H	O=CCNc1ncccc1NNC(=O)OC1=N[N]N=N1 + hydrogen atom, [H]	4.771